Bond dissociation enthalpy by substituent, computed (isolated molecules, 298.15 K, machine-learned potential, ±0.5 kcal/mol):

substituent: molecule; product; bond dissociation enthalpy (kcal/mol)
ethyl: CCC#CCc1ccccc1; [C]#CCC + [CH2]c1ccccc1; 110.9
chloro: ClC#CCc1ccccc1; [C]#CCl + [CH2]c1ccccc1; 111.1
4-cyanophenyl: N#Cc1ccc(C#CCc2ccccc2)cc1; [C]#Cc1ccc(C#N)cc1 + [CH2]c1ccccc1; 111.4
H: propargylbenzene, C#CCc1ccccc1; [C]#C + [CH2]c1ccccc1; 111.6
hydroxymethyl: OCC#CCc1ccccc1; [C]#CCO + [CH2]c1ccccc1; 111.6
propargyl: C#CCC#CCc1ccccc1; [C]#CCC#C + [CH2]c1ccccc1; 111.8
allyl: C=CCC#CCc1ccccc1; [C]#CCC=C + [CH2]c1ccccc1; 112.1
carboxymethyl: O=C(O)CC#CCc1ccccc1; [C]#CCC(=O)O + [CH2]c1ccccc1; 112.2
methoxycarbonyl: COC(=O)C#CCc1ccccc1; [C]#CC(=O)OC + [CH2]c1ccccc1; 113.3

phenyl: CC(CC=O)Cc1ccccc1; CC([CH]c1ccccc1)CC=O + [H]; 89.5
formyl: CC(CC=O)CC=O; CC([CH]C=O)CC=O + [H]; 90.5
amino: CC(CN)CC=O; CC([CH]N)CC=O + [H]; 93.3
methylthio: CSCC(C)CC=O; CS[CH]C(C)CC=O + [H]; 93.7
mercapto: CC(CS)CC=O; CC([CH]S)CC=O + [H]; 95.1
methoxy: COCC(C)CC=O; CO[CH]C(C)CC=O + [H]; 95.3
cyclopropyl: CC(CC=O)CC1CC1; CC([CH]C1CC1)CC=O + [H]; 98.1
chloro: CC(CCl)CC=O; CC([CH]Cl)CC=O + [H]; 98.3
ethyl: CCCC(C)CC=O; CC[CH]C(C)CC=O + [H]; 99.0
aminomethyl: CC(CC=O)CCN; CC([CH]CN)CC=O + [H]; 99.9
hydroxymethyl: CC(CC=O)CCO; CC([CH]CO)CC=O + [H]; 100.4
trifluoromethyl: CC(CC=O)CC(F)(F)F; CC([CH]C(F)(F)F)CC=O + [H]; 101.5

chloro: OCc1ccc(Cl)cc1; OCc1[c]cc(Cl)cc1 + [H]; 112.2
dimethylamino: CN(C)c1ccc(CO)cc1; CN(C)c1c[c]c(CO)cc1 + [H]; 112.2
cyclobutyl: OCc1ccc(C2CCC2)cc1; OCc1[c]cc(C2CCC2)cc1 + [H]; 112.5
methoxy: COc1ccc(CO)cc1; COc1c[c]c(CO)cc1 + [H]; 112.6
H: benzyl alcohol, OCc1ccccc1; OCc1[c]cccc1 + [H]; 112.6
methyl: Cc1ccc(CO)cc1; Cc1c[c]c(CO)cc1 + [H]; 112.7
acetamido: CC(=O)Nc1ccc(CO)cc1; CC(=O)Nc1c[c]c(CO)cc1 + [H]; 112.7
chloromethyl: OCc1ccc(CCl)cc1; OCc1[c]cc(CCl)cc1 + [H]; 112.8
acetyl: CC(=O)c1ccc(CO)cc1; CC(=O)c1c[c]c(CO)cc1 + [H]; 112.8
cyano: N#Cc1ccc(CO)cc1; N#Cc1c[c]c(CO)cc1 + [H]; 113.1
mercapto: OCc1ccc(S)cc1; OCc1[c]cc(S)cc1 + [H]; 113.3
nitro: O=[N+]([O-])c1ccc(CO)cc1; O=[N+]([O-])c1c[c]c(CO)cc1 + [H]; 113.4